Reaction enthalpies from bond strengths, calculated (gas phase, 298.15 K, bond dissociation enthalpies in kcal/mol, ±0.6 kcal/mol):

NC(O)([SiH3])Cc1ccco1 + Cl (hydrogen chloride) -> ClCc1ccco1 (2-chloromethylfuran) + NC(O)[SiH3]; broken C-C in NC(O)([SiH3])Cc1ccco1 65.5, Cl-H in Cl (hydrogen chloride) 103.0; formed C-Cl in ClCc1ccco1 (2-chloromethylfuran) 66.6, C-H in NC(O)[SiH3] 86.8; ΔH 168.5 - 153.4 = 15.1 kcal/mol

CCCC(=O)CC(=O)O + BrBr (bromine) -> CCC(Br)C(=O)CC(=O)O + Br (hydrogen bromide); broken C-H in CCCC(=O)CC(=O)O 91.4, Br-Br in BrBr (bromine) 46.0; formed C-Br in CCC(Br)C(=O)CC(=O)O 61.3, H-Br in Br (hydrogen bromide) 87.2; ΔH 137.4 - 148.5 = -11.1 kcal/mol

CS(=O)(=O)c1cccc(C(=O)CC#N)c1 + ClCl (chlorine) -> Cl (hydrogen chloride) + CS(=O)(=O)c1cccc(C(=O)CC#N)c1Cl; broken H-C in CS(=O)(=O)c1cccc(C(=O)CC#N)c1 112.6, Cl-Cl in ClCl (chlorine) 57.8; formed H-Cl in Cl (hydrogen chloride) 103.0, C-Cl in CS(=O)(=O)c1cccc(C(=O)CC#N)c1Cl 88.9; ΔH 170.4 - 191.9 = -21.5 kcal/mol

CC(=O)CNS(=O)(=O)c1cccc(C(C)(C)C)c1 + O (water) -> CO (methanol) + CC(=O)CNS(=O)(=O)c1cccc(C(C)C)c1; broken C-C in CC(=O)CNS(=O)(=O)c1cccc(C(C)(C)C)c1 76.5, O-H in O (water) 118.6; formed C-O in CO (methanol) 91.8, C-H in CC(=O)CNS(=O)(=O)c1cccc(C(C)C)c1 87.0; ΔH 195.1 - 178.8 = 16.3 kcal/mol